## Computed reaction enthalpies from bond strengths (isolated molecules, 298.15 K, bond dissociation enthalpies in kJ/mol, machine-learned potential, ±2 kJ/mol)

CC(C)C(N)=O + chloromethane (CCl) -> CNC(=O)C(C)C + hydrogen chloride (Cl); broken N-H in CC(C)C(N)=O 467.4, C-Cl in chloromethane (CCl) 349.7; formed N-C in CNC(=O)C(C)C 395.4, H-Cl in hydrogen chloride (Cl) 431.1; ΔH 817.1 - 826.5 = -9.4 kJ/mol

CC(=O)NCC(=O)NCBr + hydrogen sulfide (S) -> CC(=O)NCC(=O)S + NCBr; broken C-N in CC(=O)NCC(=O)NCBr 421.2, S-H in hydrogen sulfide (S) 380.5; formed C-S in CC(=O)NCC(=O)S 315.6, N-H in NCBr 436.0; ΔH 801.7 - 751.6 = 50.1 kJ/mol

N#CCC(=O)C=CCC(F)(F)F + ammonia (N) -> NCC(=O)C=CCC(F)(F)F + hydrogen cyanide (C#N); broken C-C in N#CCC(=O)C=CCC(F)(F)F 467.0, N-H in ammonia (N) 448.6; formed C-N in NCC(=O)C=CCC(F)(F)F 335.0, C-H in hydrogen cyanide (C#N) 528.3; ΔH 915.6 - 863.3 = 52.3 kJ/mol